Computed conformers (gas phase, atoms numbered as in the SMILES, hydrogens last, machine-learned potential, ±0.004 eV):

N#CNC(=O)[C@H]1CCC[C@H]1O:

conformer	shape	ΔE (eV)
1	C2-N3-C4-O5 -178°; N3-C4-C6-C7 74°; C9-C10-O11-H21 168°; hydrogen bond O11-H···O5 2.02 Å	0.000
2	C2-N3-C4-O5 0°; N3-C4-C6-C7 -86°; C9-C10-O11-H21 -63°; hydrogen bond N3-H···O11 1.87 Å	0.063
3	C2-N3-C4-O5 179°; N3-C4-C6-C7 79°; C9-C10-O11-H21 58°; hydrogen bond O11-H···O5 2.12 Å	0.079
4	C2-N3-C4-O5 0°; N3-C4-C6-C7 57°; C9-C10-O11-H21 175°; hydrogen bond O11-H···O5 2.10 Å	0.092
5	C2-N3-C4-O5 -4°; N3-C4-C6-C7 -166°; C9-C10-O11-H21 -57°; hydrogen bond N3-H···O11 1.90 Å	0.099

CS(=O)(=O)c1csc(C=O)n1:

conformer	shape	ΔE (eV)
1	C1-S2-C5-C6 -124°; S7-C8-C9-O10 0°	0.000
2	C1-S2-C5-C6 -131°; S7-C8-C9-O10 176°	0.184

COc1ccc(/C=C(/C)O)cc1:

conformer	shape	ΔE (eV)
1	C1-O2-C3-C4 -180°; C5-C6-C7-C8 -135°; C7-C8-O10-H22 5°	0.000
2	C1-O2-C3-C4 180°; C5-C6-C7-C8 -45°; C7-C8-O10-H22 -5°	0.004
3	C1-O2-C3-C4 180°; C5-C6-C7-C8 180°; C7-C8-O10-H22 -180°	0.071
4	C1-O2-C3-C4 179°; C5-C6-C7-C8 0°; C7-C8-O10-H22 -178°	0.073
5	C1-O2-C3-C4 -88°; C5-C6-C7-C8 -180°; C7-C8-O10-H22 179°	0.198

COc1ccc(/C=C(\C)O)cc1:

conformer	shape	ΔE (eV)
1	C1-O2-C3-C4 -180°; C5-C6-C7-C8 139°; C7-C8-O10-H22 -4°	0.000
2	C1-O2-C3-C4 -179°; C5-C6-C7-C8 -42°; C7-C8-O10-H22 -4°	0.002
3	C1-O2-C3-C4 -180°; C5-C6-C7-C8 -43°; C7-C8-O10-H22 175°	0.066
4	C1-O2-C3-C4 1°; C5-C6-C7-C8 -44°; C7-C8-O10-H22 173°	0.066

C=CC[C@H](CC1CC1)C(=O)O:

conformer	shape	ΔE (eV)
1	C1-C2-C3-C4 114°; C2-C3-C4-C5 -177°; C3-C4-C5-C6 66°; C4-C5-C6-C7 78°; C3-C4-C9-O10 25°	0.000
2	C1-C2-C3-C4 -123°; C2-C3-C4-C5 59°; C3-C4-C5-C6 171°; C4-C5-C6-C7 -82°; C3-C4-C9-O10 104°	0.001
3	C1-C2-C3-C4 -117°; C2-C3-C4-C5 180°; C3-C4-C5-C6 178°; C4-C5-C6-C7 -82°; C3-C4-C9-O10 -120°	0.004
4	C1-C2-C3-C4 -109°; C2-C3-C4-C5 -176°; C3-C4-C5-C6 67°; C4-C5-C6-C7 150°; C3-C4-C9-O10 49°	0.006
5	C1-C2-C3-C4 115°; C2-C3-C4-C5 64°; C3-C4-C5-C6 168°; C4-C5-C6-C7 -152°; C3-C4-C9-O10 116°	0.006

CC(=O)O[C@H](CC1CC1)c1ccncc1:

conformer	shape	ΔE (eV)
1	C1-C2-O4-C5 180°; C2-O4-C5-C6 -83°; O4-C5-C6-C7 178°; C5-C6-C7-C8 -148°; O4-C5-C10-C11 -141°	0.000
2	C1-C2-O4-C5 -177°; C2-O4-C5-C6 -162°; O4-C5-C6-C7 179°; C5-C6-C7-C8 -149°; O4-C5-C10-C11 -135°	0.003
3	C1-C2-O4-C5 -177°; C2-O4-C5-C6 -161°; O4-C5-C6-C7 62°; C5-C6-C7-C8 81°; O4-C5-C10-C11 44°	0.006
4	C1-C2-O4-C5 177°; C2-O4-C5-C6 -100°; O4-C5-C6-C7 60°; C5-C6-C7-C8 -158°; O4-C5-C10-C11 -156°	0.016
5	C1-C2-O4-C5 -179°; C2-O4-C5-C6 -84°; O4-C5-C6-C7 -60°; C5-C6-C7-C8 -159°; O4-C5-C10-C11 -159°	0.028